**Calculated tautomeric equilibria (isolated molecules, 298.15 K, ±0.6 kcal/mol)**

tautomer A,tautomer B,ΔH (A to B) (kcal/mol),ΔG (A to B) (kcal/mol)
O=C(Cc1ccc(Cl)cc1)OC(=O)CC(F)(F)F,OC(=Cc1ccc(Cl)cc1)OC(O)=CC(F)(F)F,39.2,38.9
O=C(Cc1ccc(Cl)cc1)OC(=O)CC(F)(F)F,O=C(CC(F)(F)F)OC(O)=Cc1ccc(Cl)cc1,15.0,15.1
O=C(Cc1ccc(Cl)cc1)OC(=O)CC(F)(F)F,O=C(Cc1ccc(Cl)cc1)OC(O)=CC(F)(F)F,17.9,17.8
O=C(O)CC(=O)OC(=O)CC1CCC1,O=C(O)C=C(O)OC(O)=CC1CCC1,27.4,27.7
O=C(O)CC(=O)OC(=O)CC1CCC1,O=C(O)CC(=O)OC(O)=CC1CCC1,18.1,18.0
O=C(O)CC(=O)OC(=O)CC1CCC1,O=C(C=C(O)O)OC(O)=CC1CCC1,24.5,25.5
O=C(O)CC(=O)OC(=O)CC1CCC1,O=C(C=C(O)O)OC(=O)CC1CCC1,8.7,9.1